Bonds broken and formed, computed (isolated molecules, 298.15 K, bond dissociation enthalpies in kcal/mol, machine-learned potential, ±0.5 kcal/mol)

COC(=O)C=CF + O (water) -> OC=CF + COC=O (methyl formate); broken C-C in COC(=O)C=CF 108.9, O-H in O (water) 118.6; formed C-O in OC=CF 111.1, C-H in COC=O (methyl formate) 99.4; ΔH 227.5 - 210.5 = 17.0 kcal/mol